**Enthalpies of isomers, calculated (gas phase, 298.15 K)**

C11H20N2 (±0.2 kcal/mol):

isomer: ΔH relative to the lowest isomer listed (kcal/mol)
C1CC[C@]23NCC[C@H]2CNC[C@H]3C1: 0.0
C1CC[C@]23NCC[C@@H]2CNC[C@@H]3C1: 4.5
C1CC[C@]23NCC[C@H]2CNC[C@@H]3C1: 4.6
C1CC[C@]23NCC[C@@H]2CNC[C@H]3C1: 21.6

C5H8N2O (±0.4 kcal/mol):

CC(=O)N/C=C\C=N: 0.0
CC(=O)/N=C/C=C\N: 4.9
C/N=C/C=C/C(N)=O: 8.9
C=C/C=N/NC(C)=O: 24.2
N/C=C\C=N\[C@H]1CO1: 40.8

C16H26O2S (±0.3 kcal/mol):

CC(=O)[C@H]1CCC[C@@]2(SC3CCOCC3)CCC[C@@H]12: 0.0
CC(=O)[C@H]1CCC[C@@]2(SC3CCOCC3)CCC[C@H]12: 1.0
CC(=O)[C@H]1CCC[C@]2(SC3CCOCC3)CCC[C@H]12: 1.3
CC(=O)[C@H]1CCC[C@]2(SC3CCOCC3)CCC[C@@H]12: 5.1

C7H10F2O3 (±0.5 kcal/mol):

O=CC[C@H](CCC(=O)O)C(F)F: 0.0
O=C(/C=C(\O)CCO)CC(F)F: 13.6
C=CCCOC(=O)OCC(F)F: 21.0
COC/C(O)=C/C(=O)CC(F)F: 25.5
C=C[C@H](OC)OC(=O)CC(F)F: 27.7
O=C(CC(F)F)C[C@H](O)[C@H]1CO1: 40.7

C8H13NO (±0.5 kcal/mol):

CC(C)(C)c1ccc(O)[nH]1: 0.0
CC(C)c1ccc(CN)o1: 9.1
COc1ccc(C(C)C)[nH]1: 11.8
CCc1ccc(COC)[nH]1: 12.6
CC(C)c1cocc1CN: 14.1
CCc1ccc(N(C)C)o1: 18.5

C8H6N2O2 (±0.5 kcal/mol):

O=C(O)c1nc2ccccc2[nH]1: 0.0
O=Cc1ccc2nc(O)[nH]c2c1: 13.4
NC(=O)c1cccc2nocc12: 47.7
Oc1cc(-c2ccncc2)on1: 58.5
O/N=C/c1cc2cocc2cn1: 85.3
[C-]#[N+]Cc1ccc([N+](=O)[O-])cc1: 113.6
O=[N+]([O-])c1ccc([C@H]2C=N2)cc1: 130.2
O=[N+]([O-])CC#Cc1ccncc1: 130.8

C14H24F2S2 (±0.3 kcal/mol):

C[C@H]1CS[C@H]2C[C@](C(F)F)(C(C)(C)C)SCC[C@H]12: 0.0
C[C@H]1CS[C@H]2C[C@@](C(F)F)(C(C)(C)C)SCC[C@H]12: 1.5
C[C@H]1CS[C@H]2C[C@](C(F)F)(C(C)(C)C)SCC[C@@H]12: 4.1
C[C@H]1CS[C@H]2C[C@@](C(F)F)(C(C)(C)C)SCC[C@@H]12: 5.2

C13H16NO3P (±0.3 kcal/mol):

C=C[C@H](O/C=C/P(C)C)c1ccc([N+](=O)[O-])cc1: 0.0
C=C[C@H](O/C=C\P(C)C)c1ccc([N+](=O)[O-])cc1: 2.1